Proton affinities, computed (isolated molecules, 298.15 K, machine-learned potential, ±0.5 kcal/mol)

**O=C1OCCC1c1cccs1**

{"ion_formed": "[OH+]=C1OCCC1c1cccs1", "atom": "O", "proton_affinity_kcal_per_mol": 203.9}

**Cc1ccc(NC(N)=S)cc1**

{"ion_formed": "Cc1ccc(NC(N)=[SH+])cc1", "atom": "S", "proton_affinity_kcal_per_mol": 222.2}

**CC(=O)C=C(O)Br**

{"ion_formed": "CC(=[OH+])C=C(O)Br", "atom": "O", "proton_affinity_kcal_per_mol": 198.4}